Calculated positions (Å), relaxed molecules. Atoms in the order of the SMILES, hydrogens last

N1: at (0.248, -1.990, 1.801)
C2: at (0.406, -1.012, 0.842)
C3: at (-0.614, -0.171, 0.304)
C4: at (0.081, 0.645, -0.514)
C5: at (-0.359, 1.768, -1.395)
F6: at (-0.038, 1.545, -2.668)
F7: at (0.197, 2.923, -1.036)
F8: at (-1.683, 1.905, -1.319)
O9: at (1.386, 0.368, -0.502)
N10: at (1.590, -0.711, 0.367)
H11: at (-0.603, -2.518, 1.716)
H12: at (1.057, -2.583, 1.898)
H13: at (-1.669, -0.171, 0.506)

Bonds of each atom but hydrogen, with their lengths:
N1: C2 1.379, H11 1.005, H12 1.008
C2: N1 1.379, C3 1.427, N10 1.311
C3: C2 1.427, C4 1.348, H13 1.074
C4: C3 1.348, C5 1.494, O9 1.334
C5: C4 1.494, F6 1.332, F7 1.331, F8 1.333
F6: C5 1.332
F7: C5 1.331
F8: C5 1.333
O9: C4 1.334, N10 1.400
N10: C2 1.311, O9 1.400

Aromatic bonds: C2:C3, C2:N10, C3:C4, C4:O9, O9:N10

SMILES: Nc1cc(C(F)(F)F)on1

C1: at (-0.233, 0.511, 3.276)
C2: at (0.833, 0.459, 2.220)
O3: at (1.460, 1.433, 1.866)
C4: at (1.048, -0.893, 1.556)
C5: at (0.141, -0.948, 0.348)
N6: at (-1.024, -1.441, 0.492)
C7: at (0.705, -0.335, -0.912)
C8: at (-0.239, -0.322, -2.078)
C9: at (-0.129, 0.778, -3.094)
C10: at (-1.296, 0.748, -2.148)
H11: at (-1.139, 0.037, 2.900)
H12: at (-0.424, 1.539, 3.570)
H13: at (0.095, -0.066, 4.142)
H14: at (0.779, -1.701, 2.233)
H15: at (2.093, -0.967, 1.261)
H16: at (-1.544, -1.367, -0.382)
H17: at (1.025, 0.682, -0.668)
H18: at (1.623, -0.876, -1.164)
H19: at (-0.515, -1.295, -2.465)
H20: at (0.630, 1.529, -2.931)
H21: at (-0.312, 0.531, -4.129)
H22: at (-1.311, 1.473, -1.348)
H23: at (-2.264, 0.487, -2.547)

Bonds of each atom but hydrogen, with their lengths:
C1: C2 1.501, H11 1.089, H12 1.086, H13 1.091
C2: C1 1.501, O3 1.211, C4 1.522
O3: C2 1.211
C4: C2 1.522, C5 1.512, H14 1.088, H15 1.088
C5: C4 1.512, N6 1.273, C7 1.510
N6: C5 1.273, H16 1.020
C7: C5 1.510, C8 1.500, H17 1.094, H18 1.095
C8: C7 1.500, C9 1.501, C10 1.506, H19 1.083
C9: C8 1.501, C10 1.503, H20 1.080, H21 1.080
C10: C8 1.506, C9 1.503, H22 1.080, H23 1.079

Double bonds: C2=O3, C5=N6

SMILES: CC(=O)CC(=N)CC1CC1